# Calculated tautomers (gas phase, 298.15 K, from a machine-learned potential, ±0.4 kcal/mol)

tautomer A	tautomer B	ΔH (A to B) (kcal/mol)	ΔG (A to B) (kcal/mol)	B at equilibrium (%)
COC(=O)COC(C)=S	COC(O)=COC(C)=S	26.6	26.6	<1
COC(=O)COC(C)=S	C=C(S)OCC(=O)OC	15.9	15.8	<1
COC(=O)COC(C)=S	C=C(S)OC=C(O)OC	40.3	40.3	<1